Computed geometry and vibrations of FC(F)(F)O[C@H]1CCC[C@@H]2CCCC[C@@H]21, C11H17F3O (isolated molecules, Å, at the energy minimum)

32
FC(F)(F)O[C@H]1CCC[C@@H]2CCCC[C@@H]21
H -0.2009 1.6110 0.4409
H -2.7420 0.9412 -2.2028
C -0.7475 0.7132 -1.4100
C -2.2494 0.9076 -1.2302
H -2.5399 -1.1021 1.5749
F 1.9791 2.9329 0.9762
H -2.3351 0.6403 1.5324
F 3.2537 1.9435 2.4080
H -0.3261 1.5308 -2.0001
H -3.9088 -0.0305 -0.2163
C -0.2206 -1.8453 0.3588
C -0.6193 -0.4517 0.8467
H -0.5731 -0.2048 -1.9764
H -2.7536 -1.1558 -0.8974
H 1.5674 -2.9680 -0.1159
C -2.1335 -0.2819 0.9790
H -0.1764 -0.3246 1.8388
F 3.7806 1.9740 0.3179
H -2.4299 1.8726 -0.7472
C -2.8427 -0.2026 -0.3699
H 1.8438 1.2277 -0.9312
C 1.8705 -0.9101 -0.6724
H 2.9585 -0.9638 -0.7076
C 1.4646 0.4835 -0.2295
H 1.5049 -1.0621 -1.6904
H -0.6155 -2.5901 1.0529
C -0.0397 0.6489 -0.0551
C 1.2952 -1.9781 0.2514
C 2.7605 1.8607 1.1833
O 2.1068 0.7099 1.0627
H -0.6720 -2.0559 -0.6141
H 1.7403 -1.8704 1.2426

Frequencies (harmonic, cm-1): 29, 57, 76, 140, 161, 188, 205, 252, 294, 320, 344, 363, 403, 443, 465, 486, 506, 522, 603, 620, 632, 651, 714, 764, 812, 844, 859, 873, 879, 895, 908, 939, 994, 1002, 1010, 1021, 1048, 1065, 1078, 1093, 1112, 1125, 1150, 1169, 1175, 1178, 1220, 1242, 1266, 1276, 1292, 1296, 1323, 1332, 1334, 1353, 1359, 1371, 1376, 1386, 1389, 1395, 1400, 1410, 1419, 1429, 1484, 1488, 1490, 1496, 1500, 1506, 1513, 3014, 3020, 3022, 3028, 3029, 3034, 3035, 3043, 3045, 3065, 3069, 3073, 3074, 3077, 3084, 3090, 3099
Zero-point energy: 172.6 kcal/mol
Entropy at 298.15 K (vibrations below 60 cm^-1 counted as 60): 472.9 J/(mol K)
Rotational constants (GHz): 1.040, 0.380, 0.342